## Geometry (computed, gas phase, Å, at the energy minimum)

42
C16H19F3N2O2
C 0.0837 -2.9514 -0.6659
F -2.9644 -2.3948 0.9904
H 1.0411 4.0797 -2.3527
H -0.4181 3.1421 -3.7680
H -0.1964 2.9422 1.3000
F -3.4771 -0.3559 0.5669
C -0.5884 2.8617 0.2862
O 0.0889 0.4107 1.7009
H -1.9053 1.4766 -0.7571
C 1.4919 0.6440 1.5823
H -1.2507 3.7136 0.1358
C -0.4790 0.3490 0.3906
H 2.0598 -0.8508 0.3770
C 0.1829 -2.5267 1.6972
H -0.3066 -2.7111 -1.6470
H 2.1467 -5.1646 0.8580
C 0.9672 -4.0160 -0.5192
F -2.3406 -0.8322 2.3324
C 1.4613 -4.3377 0.7387
C -1.2234 -1.0032 0.2200
C 1.0598 -3.5951 1.8452
C 0.7517 0.3645 -0.5694
H 0.6939 -0.4513 -1.2875
N 1.9116 0.1477 0.2973
C -2.4977 -1.1404 1.0433
H 1.9991 0.1291 2.3953
H -0.1185 -1.9506 2.5591
H 1.4438 3.4092 -0.2425
C 0.8976 1.6364 -1.3887
C -0.5368 2.8891 -2.7164
C 0.5665 2.9734 -0.7168
C -0.3086 -2.1885 0.4331
O -0.0304 1.5673 -2.4752
H -1.5967 2.8957 -2.4556
H 1.2620 -4.5928 -1.3843
H -1.5749 -1.0302 -0.8144
H -2.1370 1.5650 0.9828
N 0.1922 3.8062 -1.8720
H 1.4298 -3.8486 2.8287
H 1.9199 1.6590 -1.7780
H 1.6836 1.7178 1.6526
C -1.3846 1.5621 0.1970
SMILES: FC(F)(F)[C@H](c1ccccc1)[C@]12CC[C@@H]3NCO[C@@H]3[C@H]1NCO2

42
C16H19F3N2O2
C -0.8934 -1.3088 -1.5945
F -1.3373 -0.1831 2.9543
H -3.0171 -1.7628 -1.7126
C -2.2078 -1.8351 -0.9866
H 1.1158 2.7687 1.2979
C 1.4592 0.7097 0.7921
H 5.1209 1.8113 0.1214
H -2.7389 0.7427 1.3557
H 0.7689 2.9023 -1.3142
H -0.7932 2.7728 -2.1763
C 0.0398 0.2431 1.0582
H -1.7215 0.5296 -1.9380
H 3.4402 3.4642 0.8793
N 0.2535 0.9753 -1.9864
C 2.4186 -0.2189 0.3875
C 1.8448 2.0404 0.9744
C -0.8194 0.1810 -1.4165
C -2.4471 0.3659 0.3793
H 0.0230 -4.1128 -0.6504
F 0.6817 0.4169 3.3303
H 0.0547 -0.8450 1.0458
O -0.8320 2.1217 -0.2270
C 3.7302 0.1749 0.1412
H -3.6534 -1.4239 0.5355
H -2.0374 -1.6088 1.1392
C -0.1089 2.2835 -1.4832
H -0.8639 -1.5381 -2.6651
C -0.3454 0.6005 2.4928
H 2.1265 -1.2488 0.2391
H -1.9569 -3.7517 -1.6160
O 0.1218 -2.0555 -0.9320
H 4.4577 -0.5573 -0.1793
F -0.7531 1.8646 2.6381
C -2.6159 -1.1601 0.3327
N -1.8860 -3.2460 -0.7418
C -0.4995 -3.2121 -0.3353
C 4.1024 1.5027 0.3105
C 3.1565 2.4312 0.7335
H -0.4195 -3.1063 0.7486
H -3.0964 0.8491 -0.3532
C -1.0124 0.7309 0.0068
H 1.1400 0.6922 -1.5859
SMILES: FC(F)(F)[C@H](c1ccccc1)[C@]12CC[C@@H]3NCO[C@@H]3[C@@H]1NCO2

23
C8H14O
H -2.3434 2.1041 -0.6931
H -0.8679 1.7269 1.2159
H 1.3216 -2.6485 1.2286
O -1.4003 -1.9017 0.4326
C -1.6666 1.2516 -0.7231
H 0.0560 2.4778 -1.1190
C 0.8890 -2.4797 0.2416
H 2.0869 -0.3265 1.2220
H 1.4686 1.3166 1.3616
H -1.9014 0.2911 1.2378
H 0.3764 -0.4687 -1.7437
H -0.4878 1.6080 -2.5512
C -0.2577 -1.5023 0.3712
H 0.8468 0.0537 2.4237
H -2.1931 0.4159 -1.1878
C 0.0899 -0.0174 0.3881
C 0.5358 0.3686 -1.0605
C 1.1907 0.2636 1.4098
C -0.3678 1.5349 -1.4713
C -1.1633 0.8369 0.6555
H 0.5122 -3.4240 -0.1389
H 1.6787 -2.0966 -0.4024
H 1.5968 0.6158 -1.0976
SMILES: CC(=O)C1(C)CCCC1

31
C9H16BNO4
H -1.1202 1.3302 1.2942
H -2.8688 -0.1099 0.9754
B 0.3437 -0.2561 2.8588
C 1.7764 -0.5469 0.7643
C -0.4672 -0.3475 -1.6142
H 2.1302 -0.6095 3.5727
H -1.1409 -0.8347 3.9571
H -2.5854 0.8387 -2.4709
H 1.3887 1.3054 1.7651
C -0.3686 0.8781 0.6441
C 0.9596 -0.9002 -1.6487
C 1.9923 -0.2505 -0.7222
C -0.5364 0.9920 -2.3506
H 2.7422 -0.5137 1.2756
H 2.9666 -0.6498 -1.0101
H 0.9083 -1.9662 -1.4062
H -0.0440 1.6599 -0.0429
H -0.7696 -1.2039 0.3215
C -1.0077 -0.2540 -0.1783
H -1.1137 -1.0401 -2.1599
H 1.4342 -1.5832 0.8604
O -3.2982 -0.3148 -0.9755
O -0.9897 -0.4083 3.1098
C -2.5089 -0.2124 -0.0627
O 0.4572 1.6505 -2.6114
H -1.8732 2.2685 -3.1834
H 2.0309 0.8230 -0.9033
H 1.3207 -0.8244 -2.6743
O 1.2099 -0.7250 3.8085
C 0.8115 0.4097 1.5054
N -1.7797 1.3953 -2.6983
SMILES: NC(=O)[C@H]1CCC[C@H](B(O)O)C[C@H]1C=O

31
C9H16BNO4
B -0.4873 1.8044 -2.6332
C 0.1109 -0.6271 1.5845
C -0.9920 0.6939 -0.3725
H 2.1419 -0.1795 2.0102
O 1.3820 -2.6722 1.4539
C 1.4047 0.1283 1.2689
H 1.2777 2.5101 -3.0721
H -0.8355 1.5533 0.2861
H 1.6000 1.9300 -0.7721
C -2.3391 -0.8262 0.9896
N -0.4069 -2.6542 2.8306
C 1.9882 -0.0735 -0.1312
H -0.3479 -0.1658 2.4620
H 1.8262 -1.1010 -0.4580
H -1.2503 -2.1834 3.1073
O -1.8182 1.9051 -2.9104
H 1.2345 1.1960 1.4292
H 3.0698 0.0578 -0.0716
H -0.1060 -0.2326 -2.0662
O -2.6546 -0.9146 2.1538
H -2.0020 0.8015 -0.7735
C -0.9406 -0.6015 0.4631
H 2.0664 0.8316 -2.0627
H -1.9901 2.5554 -3.5950
O 0.3609 2.6203 -3.3262
H -0.2892 -3.6328 3.0199
C 1.4502 0.9154 -1.1610
H -0.7564 -1.4244 -0.2391
H -3.1151 -0.8755 0.2052
C 0.4343 -2.0774 1.9383
C -0.0165 0.7386 -1.5578
SMILES: NC(=O)[C@H]1CCC[C@H](B(O)O)C[C@@H]1C=O

31
C9H16BNO4
C 0.3409 -0.8375 -0.8689
O 1.1933 -0.5243 -3.6764
H -0.8623 -1.4773 4.2059
H -2.2241 -0.7546 3.4673
H -1.1737 -3.0452 -0.9270
N -1.2311 -0.8968 3.4725
C 0.6097 0.5590 -1.4541
O 2.3235 1.4566 -3.1994
C 1.2254 1.5497 -0.4530
C 0.7174 1.4547 0.9878
H 1.1223 -1.1194 -0.1633
H 1.0476 2.5653 -0.8224
C -1.2458 -0.2276 1.1314
H -0.3674 0.9637 -1.7559
H -1.3274 1.7761 0.3415
H 0.9968 2.3738 1.5049
H 0.3639 -1.5677 -1.6799
H 1.7155 -0.4342 -4.4764
H 1.2372 0.6470 1.5027
B 1.4223 0.5037 -2.8113
C -0.5748 -0.9702 2.2780
H 2.3116 1.4157 -0.4233
C -1.4622 -2.3980 -0.0790
H -2.3205 -0.2346 1.3275
O -2.1091 -2.8432 0.8387
O 0.5098 -1.5135 2.1724
H -1.1212 1.6813 2.0763
H 2.4568 2.1369 -2.5390
C -1.0322 -0.9538 -0.1965
H -1.7514 -0.5302 -0.9136
C -0.7911 1.2444 1.1325
SMILES: NC(=O)[C@H]1CCC[C@@H](B(O)O)C[C@H]1C=O